Computed geometry and vibrations (isolated molecules, Å, at the energy minimum):

**O=N[C@@H](CB(O)O)C1CCC1, C6H12BNO3**

Vibrational wavenumbers, cm⁻¹: 45, 73, 80, 96, 130, 145, 193, 280, 305, 316, 396, 430, 479, 530, 541, 597, 669, 682, 775, 790, 813, 827, 914, 939, 957, 970, 992, 1024, 1041, 1079, 1089, 1119, 1148, 1205, 1208, 1227, 1257, 1261, 1263, 1276, 1291, 1316, 1326, 1395, 1406, 1433, 1452, 1484, 1492, 1518, 1574, 3021, 3030, 3052, 3053, 3065, 3073, 3075, 3119, 3123, 3137, 3793, 3854
Zero-point energy: 5.160 eV
Entropy at 298.15 K (vibrations below 60 cm^-1 counted as 60): 447.5 J/(mol K)
Rotational constants (GHz): 1.876, 0.619, 0.501

23
O=N[C@@H](CB(O)O)C1CCC1 C6H12BNO3
H -1.303 -2.824 0.745
B 0.344 2.851 0.284
C 0.104 -1.112 0.257
C 0.710 1.332 0.538
H -1.611 2.683 0.259
C -0.888 -2.249 -0.079
H 0.807 -3.604 -0.362
H 1.077 4.626 0.070
N -1.289 0.394 1.532
O -2.260 1.102 1.375
H 0.662 -1.349 1.165
C 0.220 -2.893 -0.940
C -0.408 0.307 0.338
H 2.000 -1.478 -0.936
H 0.586 -0.943 -1.866
H -1.013 0.548 -0.542
H 1.119 1.221 1.547
H -0.069 -3.352 -1.882
C 0.915 -1.513 -0.996
H 1.533 1.070 -0.132
H -1.702 -1.876 -0.702
O 1.384 3.726 0.203
O -0.918 3.336 0.124

**COC(=O)[C@@H]1CCC[C@@H](/C=N/c2ccc(OC)nn2)C1, C14H19N3O3**

Vibrational wavenumbers, cm⁻¹: 23, 28, 30, 51, 79, 98, 106, 124, 150, 158, 173, 185, 218, 235, 254, 256, 306, 338, 355, 370, 396, 436, 446, 473, 490, 513, 550, 573, 589, 621, 644, 690, 775, 783, 804, 819, 838, 855, 874, 878, 898, 907, 960, 980, 985, 1000, 1031, 1050, 1058, 1064, 1068, 1093, 1115, 1125, 1150, 1173, 1185, 1186, 1195, 1209, 1216, 1218, 1237, 1265, 1272, 1299, 1306, 1326, 1337, 1343, 1359, 1370, 1381, 1382, 1402, 1410, 1421, 1451, 1478, 1479, 1491, 1493, 1496, 1496, 1505, 1506, 1509, 1509, 1596, 1644, 1700, 1784, 3015, 3019, 3027, 3035, 3043, 3050, 3055, 3058, 3064, 3076, 3082, 3110, 3114, 3138, 3146, 3172, 3178, 3208, 3223
Zero-point energy: 8.834 eV
Entropy at 298.15 K (vibrations below 60 cm^-1 counted as 60): 593.1 J/(mol K)
Rotational constants (GHz): 1.116, 0.109, 0.104

39
COC(=O)[C@@H]1CCC[C@@H](/C=N/c2ccc(OC)nn2)C1 C14H19N3O3
H -3.867 0.295 0.100
C -1.275 1.183 0.506
H -1.199 -2.281 0.661
C 2.027 0.050 -1.839
C 0.544 -0.420 -0.165
O -3.266 1.625 3.597
O -1.049 1.546 3.287
H 4.189 -2.654 -5.162
N 0.938 0.428 -1.031
H -1.976 -1.295 -0.569
C 4.017 0.663 -2.974
C -1.664 -1.311 0.480
C -0.643 -0.188 0.710
O 5.068 -1.057 -4.167
C -2.885 -1.125 1.374
C -2.165 1.512 2.832
H 5.110 -3.084 -3.716
C 2.971 1.039 -2.186
C 5.077 -2.424 -4.579
H -0.294 -0.266 1.745
N 2.097 -1.194 -2.273
H -4.399 0.372 1.775
N 3.122 -1.566 -3.064
H 4.797 1.340 -3.290
H -3.005 2.315 1.098
H -3.972 1.855 5.470
C -3.000 1.798 4.993
H 1.060 -1.377 -0.048
H 5.972 -2.533 -5.181
H -2.432 0.955 5.377
H -0.545 1.962 0.718
H -2.435 2.711 5.159
H -3.611 -1.918 1.187
H 2.844 2.047 -1.821
H -1.558 1.288 -0.543
C -2.523 1.371 1.367
C 4.040 -0.684 -3.387
H -2.584 -1.213 2.422
C -3.528 0.236 1.137

**COC(=O)[C@@H]1CCC[C@@H](/C=N\c2ccc(OC)nn2)C1, C14H19N3O3**

Vibrational wavenumbers, cm⁻¹: 19, 27, 31, 47, 72, 103, 105, 121, 152, 156, 164, 214, 218, 232, 260, 278, 294, 321, 341, 365, 392, 405, 432, 464, 494, 517, 554, 601, 616, 642, 673, 725, 766, 769, 791, 824, 838, 852, 863, 868, 913, 921, 935, 969, 997, 999, 1022, 1050, 1057, 1061, 1070, 1079, 1112, 1121, 1156, 1176, 1185, 1186, 1188, 1204, 1217, 1218, 1236, 1258, 1267, 1299, 1310, 1334, 1336, 1343, 1363, 1368, 1374, 1382, 1396, 1418, 1435, 1458, 1479, 1490, 1493, 1494, 1496, 1504, 1506, 1508, 1509, 1513, 1592, 1646, 1699, 1789, 3027, 3029, 3031, 3042, 3053, 3059, 3065, 3073, 3077, 3081, 3093, 3109, 3114, 3138, 3146, 3173, 3179, 3208, 3223
Zero-point energy: 8.844 eV
Entropy at 298.15 K (vibrations below 60 cm^-1 counted as 60): 593.3 J/(mol K)
Rotational constants (GHz): 0.522, 0.169, 0.142

39
COC(=O)[C@@H]1CCC[C@@H](/C=N\c2ccc(OC)nn2)C1 C14H19N3O3
O 1.452 2.419 2.478
H -3.344 2.579 -3.591
N -2.339 0.697 -2.118
C -0.639 -1.550 0.970
H 1.649 -2.511 2.415
H -0.416 -1.919 1.970
C 1.624 -2.323 0.259
H 0.199 -1.236 -0.944
N -1.854 0.171 -0.976
C 1.124 0.143 0.391
H 1.059 0.043 2.544
H -3.676 2.057 -5.268
C 0.542 -1.246 0.090
H 2.361 -2.180 -0.536
C 2.367 1.588 1.950
O -3.746 0.568 -3.926
H 1.876 0.368 -0.371
O 3.476 1.940 1.635
H 2.123 4.183 1.616
H 3.672 -0.621 1.120
H 3.384 -0.810 2.839
C 1.883 3.778 2.596
H -2.103 1.704 -4.497
C 2.337 -2.246 1.607
C -3.358 -1.687 -1.193
N -1.885 -1.477 0.701
H 1.048 4.311 3.037
H 3.139 -2.985 1.635
C -3.834 -1.169 -2.359
C -2.332 -0.976 -0.531
C 1.808 0.201 1.765
H -3.732 -2.605 -0.765
C 2.904 -0.854 1.860
C -3.174 1.809 -4.340
H 1.190 -3.314 0.113
C -3.273 0.053 -2.780
H 0.335 0.889 0.313
H 2.762 3.844 3.232
H -4.611 -1.637 -2.944